# Calculated geometry and vibrations (isolated molecules, Å, at the energy minimum)

## C=COC(=O)CC1CCC1, C8H12O2

22
C=COC(=O)CC1CCC1 C8H12O2
H 3.7197 -0.8154 -0.9186
C -0.7911 0.7834 0.5387
C 2.8374 -1.4509 -0.8689
H 2.3213 -0.5270 1.1466
O -2.1519 0.8071 0.6008
H -0.8121 -0.9717 -0.6330
H 2.0829 -0.4965 -2.7896
O -0.0776 1.3141 1.3446
H -2.0201 1.9175 2.3536
H 1.2515 -1.8290 0.5902
H 3.1478 -2.4922 -0.8990
H 1.0834 -1.8050 -2.1277
H -4.4802 2.0994 2.5781
C -0.3403 0.0131 -0.6699
C 1.1613 -0.1115 -0.7517
H -0.7515 0.5130 -1.5503
C -2.7225 1.4880 1.6573
H 1.6186 0.8782 -0.7618
H -4.6881 1.1124 1.0146
C -4.0425 1.5674 1.7496
C 1.7599 -0.9875 -1.8742
C 1.8942 -1.0069 0.2707

Frequencies (harmonic, cm-1): 26, 67, 78, 96, 136, 170, 225, 316, 344, 424, 460, 576, 637, 718, 723, 774, 800, 886, 889, 891, 917, 938, 968, 983, 989, 1006, 1063, 1129, 1151, 1170, 1198, 1208, 1228, 1258, 1260, 1271, 1281, 1298, 1319, 1359, 1419, 1431, 1460, 1484, 1491, 1519, 1700, 1811, 3040, 3050, 3052, 3070, 3071, 3086, 3114, 3127, 3138, 3176, 3237, 3278
Zero-point energy: 117.2 kcal/mol
Entropy at 298.15 K (vibrations below 60 cm^-1 counted as 60): 425.8 J/(mol K)
Rotational constants (GHz): 4.765, 0.547, 0.516

## COC(=O)c1cc(Cl)cc(/C=N/c2nnns2)n1, C9H6ClN5O2S

24
COC(=O)c1cc(Cl)cc(/C=N/c2nnns2)n1 C9H6ClN5O2S
C -1.3171 1.0555 -2.4559
N -0.2503 0.2350 -0.4193
H 0.5161 -0.4626 -3.6195
H -2.6625 3.2502 -2.8947
N 1.6848 -1.0806 6.0749
C 1.6153 -1.2893 -0.5203
O -2.1179 1.7040 -1.6200
N 0.2585 -0.9750 4.3591
C 0.6845 -0.5142 0.1720
C 1.5569 -1.2732 -1.9027
N 1.5255 -1.1299 2.3245
H -0.1044 0.1496 2.0923
C -3.1252 2.4922 -2.2687
Cl 2.6715 -2.2034 -2.8260
S 2.7205 -1.1949 4.7571
O -1.3931 1.1045 -3.6593
H -3.6948 2.9466 -1.4674
H 2.3462 -1.8741 0.0167
C 1.3920 -1.0712 3.7030
C -0.2804 0.2292 -1.7507
C 0.6684 -0.4704 1.6401
H -3.7578 1.8576 -2.8833
N 0.4667 -0.9815 5.6925
C 0.5966 -0.5040 -2.5445

Frequencies (harmonic, cm-1): 22, 32, 46, 49, 96, 115, 126, 155, 159, 179, 208, 235, 264, 269, 339, 352, 376, 408, 462, 528, 548, 568, 583, 615, 644, 676, 725, 737, 766, 803, 824, 886, 917, 937, 940, 972, 1006, 1016, 1028, 1089, 1116, 1180, 1186, 1218, 1226, 1257, 1273, 1283, 1341, 1380, 1429, 1452, 1467, 1486, 1498, 1506, 1605, 1619, 1669, 1779, 3069, 3118, 3152, 3188, 3227, 3232
Zero-point energy: 96.7 kcal/mol
Entropy at 298.15 K (vibrations below 60 cm^-1 counted as 60): 547.5 J/(mol K)
Rotational constants (GHz): 0.497, 0.152, 0.118

## FC(F)(F)O[C@@H]1CCC=C1c1ccccc1, C12H11F3O

27
FC(F)(F)O[C@@H]1CCC=C1c1ccccc1 C12H11F3O
H 1.3372 2.6468 -2.4836
C -0.6554 -1.8886 -1.5668
F 1.0708 2.7521 2.6466
C 1.4926 2.2430 -0.3336
F -0.9847 2.3512 3.1600
C 0.0689 1.0364 -1.7894
H 1.5374 3.1494 0.2627
C -1.0098 -2.8827 0.9979
H -0.4236 0.7202 -2.6981
C -0.5302 -1.5896 0.8142
H -1.1438 -3.2639 2.0005
H 1.4929 0.5179 1.0363
C 0.8125 1.0997 0.4160
H -0.0670 3.1645 -1.5678
O -0.2616 1.5978 1.2742
H -0.3082 -0.9819 1.6789
C 0.6989 2.3889 -1.6388
C 0.0734 1.8623 2.5368
H 2.5132 1.9348 -0.5610
C -1.3170 -3.6793 -0.0971
F 0.4791 0.7702 3.2064
C 0.1504 0.2944 -0.6743
C -0.3528 -1.0704 -0.4710
C -1.1348 -3.1763 -1.3828
H -1.3568 -3.7933 -2.2423
H -1.6867 -4.6845 0.0461
H -0.4948 -1.5192 -2.5702

Frequencies (harmonic, cm-1): 29, 38, 62, 104, 105, 143, 186, 225, 249, 293, 368, 380, 408, 445, 482, 509, 568, 626, 627, 641, 671, 687, 703, 724, 770, 819, 846, 856, 888, 903, 933, 943, 973, 989, 1006, 1006, 1018, 1032, 1055, 1062, 1083, 1106, 1173, 1174, 1186, 1208, 1226, 1260, 1272, 1287, 1312, 1323, 1336, 1346, 1359, 1380, 1409, 1481, 1483, 1500, 1536, 1624, 1651, 1677, 3042, 3068, 3090, 3098, 3145, 3180, 3187, 3196, 3201, 3207, 3219
Zero-point energy: 130.7 kcal/mol
Entropy at 298.15 K (vibrations below 60 cm^-1 counted as 60): 484.6 J/(mol K)
Rotational constants (GHz): 0.829, 0.369, 0.274

## Cl[C@@H]1CCCc2n[nH]nc2CC1, C8H12ClN3

24
Cl[C@@H]1CCCc2n[nH]nc2CC1 C8H12ClN3
H 1.4857 -2.4791 -0.9474
H -2.0525 0.8160 -1.8144
H 1.0906 2.0000 3.4425
N -0.4030 1.6980 2.0894
N 0.7155 1.3997 2.7317
C 0.7295 -1.5648 0.8207
C -1.6842 0.5454 0.2947
H 2.1535 -0.8888 -0.6503
H 0.6161 -1.1322 -2.6391
N 1.2882 0.2475 2.4219
C -1.2995 1.1063 -1.0800
C 0.4798 -0.2544 1.4866
H -0.1925 -2.1521 0.8360
H -0.7271 -1.3783 -1.5523
Cl 0.3382 1.3790 -3.1869
H 1.4632 -2.1071 1.4160
C 1.2281 -1.4690 -0.6249
H -2.5581 1.0786 0.6649
H -1.2890 2.1952 -1.0361
H -1.9631 -0.5056 0.2006
C 0.0643 0.6353 -1.5648
C -0.5768 0.6511 1.2827
C 0.2457 -0.8879 -1.6458
H 0.8473 1.0672 -0.9456

Frequencies (harmonic, cm-1): 63, 103, 171, 175, 204, 258, 303, 325, 363, 404, 418, 451, 500, 531, 627, 702, 720, 733, 776, 808, 856, 878, 924, 972, 988, 1000, 1027, 1079, 1097, 1124, 1164, 1173, 1189, 1229, 1238, 1246, 1256, 1289, 1296, 1342, 1363, 1373, 1381, 1386, 1396, 1409, 1467, 1482, 1483, 1492, 1494, 1503, 1554, 1568, 3030, 3034, 3037, 3050, 3053, 3083, 3092, 3101, 3105, 3107, 3115, 3685
Zero-point energy: 127.0 kcal/mol
Entropy at 298.15 K (vibrations below 60 cm^-1 counted as 60): 418.2 J/(mol K)
Rotational constants (GHz): 1.355, 0.574, 0.489